Conformers, computed (isolated molecules, atoms numbered as in the SMILES, hydrogens last, ±0.4 kJ/mol)

NS(=O)(=O)[C@@H]1CCC[C@@H]2NCC[C@H](NCC3CCCC3)[C@H]2C1

| conformer | shape | energy above the lowest (kJ/mol) |
| --- | --- | --- |
| 1 | H23-N1-S2-O3 -23°; N1-S2-C5-C6 64°; C12-C13-N14-C15 63°; C13-N14-C15-C16 170°; N14-C15-C16-C17 59°; C8 on C9 equatorial; N14 on C13 equatorial; C22 on C21 equatorial; hydrogen bond N1-H···N14 2.22 Å | 0.0 |
| 2 | H23-N1-S2-O3 167°; N1-S2-C5-C6 179°; C12-C13-N14-C15 -38°; C13-N14-C15-C16 178°; N14-C15-C16-C17 -180°; C8 on C9 equatorial; N14 on C13 equatorial; C22 on C21 equatorial; hydrogen bond N1-H···N14 2.17 Å | 7.2 |
| 3 | H23-N1-S2-O3 134°; N1-S2-C5-C6 -69°; C12-C13-N14-C15 71°; C13-N14-C15-C16 55°; N14-C15-C16-C17 56°; C8 on C9 equatorial; N14 on C13 equatorial; C22 on C21 equatorial | 18.3 |
| 4 | H23-N1-S2-O3 -1°; N1-S2-C5-C6 -62°; C12-C13-N14-C15 -74°; C13-N14-C15-C16 -176°; N14-C15-C16-C17 -171°; C8 on C9 equatorial; N14 on C13 equatorial; C22 on C21 equatorial | 19.6 |
| 5 | H23-N1-S2-O3 130°; N1-S2-C5-C6 -58°; C12-C13-N14-C15 -75°; C13-N14-C15-C16 -178°; N14-C15-C16-C17 -178°; C8 on C9 equatorial; N14 on C13 equatorial; C22 on C21 equatorial | 21.2 |

NS(=O)(=O)[C@@H]1CCC[C@@H]2NCN[C@@H]21

| conformer | shape | energy above the lowest (kJ/mol) |
| --- | --- | --- |
| 1 | H14-N1-S2-O3 167°; N1-S2-C5-C6 51°; S2 on C5 equatorial; N10 on C9 equatorial; N12 on C13 axial; hydrogen bond N1-H···N12 2.21 Å | 0.0 |
| 2 | H14-N1-S2-O3 -42°; N1-S2-C5-C6 48°; S2 on C5 equatorial; N10 on C9 equatorial; N12 on C13 axial | 6.4 |
| 3 | H14-N1-S2-O3 -67°; N1-S2-C5-C6 48°; hydrogen bond N1-H···N12 2.21 Å | 9.5 |
| 4 | H14-N1-S2-O3 3°; N1-S2-C5-C6 -63°; S2 on C5 equatorial; N10 on C9 equatorial; N12 on C13 axial | 12.7 |
| 5 | H14-N1-S2-O3 -3°; N1-S2-C5-C6 -169°; S2 on C5 equatorial; N10 on C9 equatorial; N12 on C13 axial | 14.8 |

NS(=O)(=O)[C@@H]1CCC[C@H]2NCN[C@@H]12

| conformer | shape | energy above the lowest (kJ/mol) |
| --- | --- | --- |
| 1 | H14-N1-S2-O3 -35°; N1-S2-C5-C6 -167°; S2 on C5 equatorial; N10 on C9 axial; N12 on C13 equatorial; hydrogen bond N1-H···N12 2.16 Å | 0.0 |
| 2 | H14-N1-S2-O3 -128°; N1-S2-C5-C6 64°; S2 on C5 equatorial; N10 on C9 axial; N12 on C13 equatorial; hydrogen bond N12-H···O4 2.15 Å | 5.3 |
| 3 | H14-N1-S2-O3 -1°; N1-S2-C5-C6 -63°; S2 on C5 equatorial; N10 on C9 axial; N12 on C13 equatorial; hydrogen bond N12-H···O3 2.19 Å | 5.9 |
| 4 | H14-N1-S2-O3 126°; N1-S2-C5-C6 66°; S2 on C5 equatorial; N10 on C9 axial; N12 on C13 equatorial; hydrogen bond N12-H···O3 2.16 Å | 7.6 |
| 5 | H14-N1-S2-O3 -5°; N1-S2-C5-C6 -61°; S2 on C5 equatorial; N10 on C9 axial; N12 on C13 equatorial; hydrogen bond N12-H···O3 2.20 Å | 9.8 |

NS(=O)(=O)[C@@H]1CCC[C@H]2NCN[C@H]12

| conformer | shape | energy above the lowest (kJ/mol) |
| --- | --- | --- |
| 1 | H14-N1-S2-O3 69°; N1-S2-C5-C6 -174°; S2 on C5 axial; N10 on C9 equatorial; N12 on C13 equatorial; hydrogen bond N1-H···N12 2.11 Å | 0.0 |
| 2 | H14-N1-S2-O3 -80°; N1-S2-C5-C6 -168°; S2 on C5 axial; N10 on C9 equatorial; N12 on C13 equatorial; hydrogen bond N1-H···N12 2.21 Å | 3.7 |
| 3 | H14-N1-S2-O3 3°; N1-S2-C5-C6 -65°; S2 on C5 axial; N10 on C9 equatorial; N12 on C13 equatorial; hydrogen bond N12-H···O3 2.15 Å | 7.6 |
| 4 | H14-N1-S2-O3 -147°; N1-S2-C5-C6 -174°; S2 on C5 axial; N10 on C9 equatorial; N12 on C13 equatorial | 13.2 |
| 5 | H14-N1-S2-O3 169°; N1-S2-C5-C6 -169°; hydrogen bond N1-H···N12 2.22 Å | 14.5 |

NS(=O)(=O)[C@@H]1CCC[C@@H]2OCSC[C@@H]21

| conformer | shape | energy above the lowest (kJ/mol) |
| --- | --- | --- |
| 1 | H15-N1-S2-O3 -125°; N1-S2-C5-C6 -68°; S2 on C5 equatorial; O10 on C9 equatorial; C13 on C14 axial; C8 on C9 axial; C5 on C14 equatorial | 0.0 |
| 2 | H15-N1-S2-O3 131°; N1-S2-C5-C6 179°; S2 on C5 equatorial; O10 on C9 equatorial; C13 on C14 axial; C8 on C9 axial; C5 on C14 equatorial | 1.8 |
| 3 | H15-N1-S2-O3 8°; N1-S2-C5-C6 51°; S2 on C5 equatorial; O10 on C9 equatorial; C13 on C14 axial; C8 on C9 axial; C5 on C14 equatorial | 4.6 |
| 4 | H15-N1-S2-O3 7°; N1-S2-C5-C6 -68° | 13.2 |
| 5 | H15-N1-S2-O3 8°; N1-S2-C5-C6 178° | 14.4 |

NS(=O)(=O)[C@@H]1CCC[C@H]2OCSC[C@@H]12

| conformer | shape | energy above the lowest (kJ/mol) |
| --- | --- | --- |
| 1 | H15-N1-S2-O3 -7°; N1-S2-C5-C6 -54°; S2 on C5 equatorial; O10 on C9 axial; C13 on C14 equatorial; C8 on C9 equatorial; C5 on C14 axial | 0.0 |
| 2 | H15-N1-S2-O3 109°; N1-S2-C5-C6 -160°; S2 on C5 equatorial; O10 on C9 axial; C13 on C14 equatorial; C8 on C9 equatorial; C5 on C14 axial | 3.3 |
| 3 | H15-N1-S2-O3 0°; N1-S2-C5-C6 68°; S2 on C5 equatorial; O10 on C9 axial; C13 on C14 equatorial; C8 on C9 equatorial; C5 on C14 axial | 3.4 |
| 4 | H15-N1-S2-O3 -45°; N1-S2-C5-C6 -149°; S2 on C5 equatorial; O10 on C9 axial; C13 on C14 equatorial; C8 on C9 equatorial; C5 on C14 axial | 6.8 |
| 5 | H15-N1-S2-O3 2°; N1-S2-C5-C6 62° | 18.8 |